Calculated heats of reaction (isolated molecules, 298.15 K, ±2 to 5 kJ/mol)

reaction: type; reaction enthalpy (kJ/mol); Gibbs energy of reaction (kJ/mol); log10 K
- NC(=O)c1ccccc1OC(F)(F)F + O[N+](=O)[O-] = NC(=O)c1cccc([N+](=O)[O-])c1OC(F)(F)F + O: nitration of the aromatic ring with nitric acid; -91; -84; 14.7
- NC(=O)c1ccccc1OC(F)(F)F + O[N+](=O)[O-] = NC(=O)c1c(OC(F)(F)F)cccc1[N+](=O)[O-] + O: nitration of the aromatic ring with nitric acid; -94; -88; 15.4
- NC(=O)c1ccccc1OC(F)(F)F + ClCl = NC(=O)c1c(Cl)cccc1OC(F)(F)F + Cl: chlorination of the aromatic ring; -102; -101; 17.7
- NC(=O)c1ccccc1OC(F)(F)F + C = Cc1ccccc1OC(F)(F)F + NC=O: exchange of groups with methane; 27; 14; -2.5
- NC(=O)c1ccnc(C=Cc2nccnc2Oc2ccccc2)c1 + ClCl = NC(=O)c1ccnc(C=Cc2nc(Cl)cnc2Oc2ccccc2)c1 + Cl: chlorination of the aromatic ring; -124; -121; 21.2
- NC(=O)c1ccnc(C=Cc2nccnc2Oc2ccccc2)c1 + C = C=Cc1cc(C(N)=O)ccn1 + Cc1nccnc1Oc1ccccc1: exchange of groups with methane; 30; 16; -2.7
- NC(=O)c1ccnc(C=Cc2nccnc2Oc2ccccc2)c1 + BrBr = NC(=O)c1ccnc(C(Br)C(Br)c2nccnc2Oc2ccccc2)c1: addition of bromine to the C=C bond; -95; -43; 7.6
- NC(=O)c1ccnnc1 + O[N+](=O)[O-] = NC(=O)c1cnncc1[N+](=O)[O-] + O: nitration of the aromatic ring with nitric acid; -87; -81; 14.1
- NC(=O)c1ccnnc1 + ClCl = NC(=O)c1cnncc1Cl + Cl: chlorination of the aromatic ring; -110; -107; 18.7
- NC(=O)c1ccnnc1 + O = N + O=C(O)c1ccnnc1: hydrolysis of the C(=O)-N bond; 4; 5; -0.9
- NC(=O)c1ccnnc1 + ClCl = NC(=O)c1cnnc(Cl)c1 + Cl: chlorination of the aromatic ring; -119; -117; 20.5
- NC(=O)c1cn[nH]c1 + ClCl = NC(=O)c1c[nH]nc1Cl + Cl: chlorination of the aromatic ring; -119; -115; 20.2
- NC(=O)c1cn[nH]c1 + O[N+](=O)[O-] = NC(=O)c1c[nH]nc1[N+](=O)[O-] + O: nitration of the aromatic ring with nitric acid; -106; -98; 17.1
- NC(=O)c1cn[nH]c1 + ClCl = NC(=O)c1cn[nH]c1Cl + Cl: chlorination of the aromatic ring; -107; -106; 18.6
- NC(=O)c1cn[nH]c1 + C = Cc1cn[nH]c1 + NC=O: exchange of groups with methane; 41; 29; -5.2
- NC(=O)c1cn[nH]n1 + O = N + O=C(O)c1cn[nH]n1: hydrolysis of the C(=O)-N bond; 19; 21; -3.7
- NC(=O)c1cn[nH]n1 + O[N+](=O)[O-] = NC(=O)c1n[nH]nc1[N+](=O)[O-] + O: nitration of the aromatic ring with nitric acid; -70; -66; 11.5
- NC(=O)c1cn[nH]n1 + ClCl = NC(=O)c1n[nH]nc1Cl + Cl: chlorination of the aromatic ring; -99; -96; 16.9
- NC(=O)c1cn[nH]n1 + C = Cc1cn[nH]n1 + NC=O: exchange of groups with methane; 36; 24; -4.2
- NC(=O)c1cnc(Br)c(OC(=O)C2NCCCO2)c1 + ClCl = NC(=O)c1cnc(Br)c(OC(=O)C2NCCC(Cl)O2)c1 + Cl: chlorination of a saturated carbon; -148; -145; 25.3
- NC(=O)c1cnc(Br)c(OC(=O)C2NCCCO2)c1 + ClCl = NC(=O)c1cc(OC(=O)C2NCCCO2)c(Br)nc1Cl + Cl: chlorination of the aromatic ring; -125; -122; 21.3
- NC(=O)c1cnc(Br)c(OC(=O)C2NCCCO2)c1 + O[N+](=O)[O-] = NC(=O)c1cc(OC(=O)C2NCCCO2)c(Br)nc1[N+](=O)[O-] + O: nitration of the aromatic ring with nitric acid; -98; -90; 15.8
- NC(=O)c1cnc(Br)c(OC(=O)C2NCCCO2)c1 + ClCl = NC(=O)c1cnc(Br)c(OC(=O)C2NCCCO2)c1Cl + Cl: chlorination of the aromatic ring; -113; -111; 19.4
- NC(=O)c1cncnn1 + ClCl = NC(=O)c1nncnc1Cl + Cl: chlorination of the aromatic ring; -103; -101; 17.7
- NC(=O)c1cncnn1 + O[N+](=O)[O-] = NC(=O)c1nncnc1[N+](=O)[O-] + O: nitration of the aromatic ring with nitric acid; -79; -73; 12.8
- NC(=O)c1cncnn1 + ClCl = NC(=O)c1cnc(Cl)nn1 + Cl: chlorination of the aromatic ring; -117; -115; 20.2
- NC(=O)c1cncnn1 + O = N + O=C(O)c1cncnn1: hydrolysis of the C(=O)-N bond; 22; 24; -4.2
- NC(=O)c1cnnc2c(OC(=O)c3ccccc3)c(F)[nH]c12 + O[N+](=O)[O-] = NC(=O)c1cnnc2c(OC(=O)c3cccc([N+](=O)[O-])c3)c(F)[nH]c12 + O: nitration of the aromatic ring with nitric acid; -122; -115; 20.2
- NC(=O)c1cnnc2c(OC(=O)c3ccccc3)c(F)[nH]c12 + C = Cc1cnnc2c(OC(=O)c3ccccc3)c(F)[nH]c12 + NC=O: exchange of groups with methane; 44; 31; -5.4
- NC(=O)c1cnnc2c(OC(=O)c3ccccc3)c(F)[nH]c12 + ClCl = NC(=O)c1cnnc2c(OC(=O)c3ccccc3Cl)c(F)[nH]c12 + Cl: chlorination of the aromatic ring; -100; -97; 17.1
- NC(=O)c1cnnc2c(OC(=O)c3ccccc3)c(F)[nH]c12 + C = Cc1ccccc1 + NC(=O)c1cnnc2c(OC=O)c(F)[nH]c12: exchange of groups with methane; 45; 30; -5.2
- NC(=O)c1cnnc2ccccc12 + O = N + O=C(O)c1cnnc2ccccc12: hydrolysis of the C(=O)-N bond; 6; 7; -1.3
- NC(=O)c1cnnc2ccccc12 + ClCl = NC(=O)c1cnnc2ccc(Cl)cc12 + Cl: chlorination of the aromatic ring; -121; -119; 20.8
- NC(=O)c1cnnc2ccccc12 + O[N+](=O)[O-] = NC(=O)c1cnnc2cccc([N+](=O)[O-])c12 + O: nitration of the aromatic ring with nitric acid; -97; -89; 15.6
- NC(=O)c1cnnc2ccccc12 + O[N+](=O)[O-] = NC(=O)c1cnnc2cc([N+](=O)[O-])ccc12 + O: nitration of the aromatic ring with nitric acid; -118; -112; 19.6
- NC(=O)c1cnncn1 + O[N+](=O)[O-] = NC(=O)c1cnnc([N+](=O)[O-])n1 + O: nitration of the aromatic ring with nitric acid; -88; -82; 14.4
- NC(=O)c1cnncn1 + ClCl = NC(=O)c1cnnc(Cl)n1 + Cl: chlorination of the aromatic ring; -117; -115; 20.2
- NC(=O)c1cnncn1 + C = Cc1cnncn1 + NC=O: exchange of groups with methane; 30; 17; -3.0
- NC(=O)c1cnncn1 + ClCl = NC(=O)c1ncnnc1Cl + Cl: chlorination of the aromatic ring; -96; -94; 16.4